## Geometry of CO[C@H]1CCCC[C@@H]1[Si](C)(C)C, C10H22OSi (computed, isolated molecules, Å, at the energy minimum)

Rotational constants (GHz): 0.988, 0.664, 0.469

34
CO[C@H]1CCCC[C@@H]1[Si](C)(C)C
C -0.4482 -2.3749 -2.0382
O -0.7771 -1.1758 -1.3749
C 0.3545 -0.3931 -1.0177
C 1.0243 0.2482 -2.2259
C 2.2060 1.1084 -1.7871
C 1.7701 2.1628 -0.7780
C 1.0692 1.5227 0.4169
C -0.1202 0.6538 -0.0161
Si -1.0444 -0.1315 1.4394
C -0.2049 -1.7317 1.9283
C -0.9811 1.0454 2.8969
C -2.8360 -0.4421 1.0187
H 0.2871 -2.9502 -1.4657
H -1.3639 -2.9542 -2.1240
H -0.0504 -2.1969 -3.0396
H 1.0878 -1.0501 -0.5222
H 0.2795 0.8638 -2.7382
H 1.3607 -0.5150 -2.9295
H 2.6708 1.5761 -2.6557
H 2.9665 0.4673 -1.3303
H 1.0793 2.8591 -1.2624
H 2.6299 2.7462 -0.4436
H 0.7354 2.2957 1.1102
H 1.7910 0.9057 0.9651
H -0.8362 1.2976 -0.5453
H -0.6777 -2.1546 2.8165
H -0.2746 -2.4706 1.1290
H 0.8511 -1.5790 2.1591
H 0.0390 1.2001 3.2511
H -1.3966 2.0217 2.6401
H -1.5653 0.6483 3.7291
H -3.3737 -0.8461 1.8784
H -2.9219 -1.1432 0.1901
H -3.3299 0.4861 0.7252